**Computed geometry of O[C@H]1C[C@H](F)CO1, C4H7FO2 (gas phase, Å, at the energy minimum)**

Rotational constants (GHz): 5.426, 2.110, 1.823

14
O[C@H]1C[C@H](F)CO1
H -2.0146 0.1455 0.1755
C -0.9926 0.0015 0.5146
C -0.2794 -1.1012 -0.2674
H 1.4450 1.4116 -1.2221
F -0.8933 2.0718 -0.6647
C -0.1829 1.2587 0.2134
H 0.0431 1.8613 1.0900
H -0.9331 -1.7137 -0.8859
H -0.9975 -0.2414 1.5736
C 1.0515 0.7235 -0.4807
H 1.8211 0.4812 0.2561
H 0.9162 -2.5478 0.1757
O 0.4103 -1.8971 0.6684
O 0.6064 -0.4538 -1.1465